## Isomers, calculated (isolated molecules, 298.15 K)

### C8H16N2O (±2 kJ/mol)

isomer: enthalpy above the lowest of these (kJ/mol)
- NC[C@@H](CC1CCC1)C(N)=O: 50.0
- CC(=O)NC1CCN(C)CC1: 0.0
- CC(=O)NC/N=C/C(C)(C)C: 15.7
- CC(=O)N[C@@H]1CC[C@H]1N(C)C: 92.9
- CC(C)(C)C/C=N/CC(N)=O: 1.5

### C16H23ClN2O3S (±4 kJ/mol)

- CC(=O)c1nc(C(=O)N[C@@H]2CCC[C@@H](Cl)[C@@]2(CO)C(C)C)cs1: 0.0
- CCO[C@@]1(C)CC[C@@H]2[C@H]1CC[C@]2(Cl)NS(=O)(=O)c1cccnc1: 110.9

### C13H23N3O3S2 (±1.3 kJ/mol)

- NC(=O)[C@@H]1C[C@@H]2C[C@@H]3CCNCC[C@H]3[C@@]2(S(N)(=O)=O)CS1: 3.5
- NC(=O)[C@@H]1C[C@@H]2C[C@H]3CCNCC[C@@H]3[C@@]2(S(N)(=O)=O)CS1: 0.0
- NC(=O)[C@@H]1C[C@@H]2C[C@H]3CCNCC[C@H]3[C@@]2(S(N)(=O)=O)CS1: 3.6
- NC(=O)[C@@H]1C[C@@H]2C[C@@H]3CCNCC[C@@H]3[C@@]2(S(N)(=O)=O)CS1: 5.2